Calculated heats of reaction (gas phase, 298.15 K, ±0.7 kcal/mol):

reaction,reaction enthalpy (kcal/mol)
CC(=O)N1CCC(N(C)C)C1 + ClCl (chlorine) → CC(=O)N1CCC(N(C)CCl)C1 + Cl (hydrogen chloride),-34.4
CC(=O)N1CCC(N(C)C)C1 + C (methane) → CC (ethane) + CN(C)C1CCN(C=O)C1,8.4
CC(=O)N1CCC(N)C1 + ClCl (chlorine) → CC(=O)N1CCC(N)C1Cl + Cl (hydrogen chloride),-34.1
CC(=O)N1CCC(N)C1 + ClCl (chlorine) → CC(=O)N1CCC(N)(Cl)C1 + Cl (hydrogen chloride),-35.5
CC(=O)N1CCC(O)C1 → CC(=O)N1CCC(=O)C1 + [H][H] (hydrogen),15.8
CC(=O)N1CCC(O)C1 + C (methane) → CC (ethane) + O=CN1CCC(O)C1,8.6
CC(=O)N1CCC([N+](=O)[O-])C1 + ClCl (chlorine) → CC(=O)N1CC(Cl)C([N+](=O)[O-])C1 + Cl (hydrogen chloride),-27.6
CC(=O)N1CCC([N+](=O)[O-])C1 + 3 [H][H] (hydrogen) → CC(=O)N1CCC(N)C1 + 2 O (water),-105.0
CC(=O)NC1CCN(Br)C1 + C (methane) → CC (ethane) + O=CNC1CCN(Br)C1,9.0
CC(=O)NC1CCN(Br)C1 + ClCl (chlorine) → O=C(CCl)NC1CCN(Br)C1 + Cl (hydrogen chloride),-26.8
CC(=O)NC1CCN(C#N)C1 + ClCl (chlorine) → CC(=O)NC1(Cl)CCN(C#N)C1 + Cl (hydrogen chloride),-29.8
CC(=O)NC1CCN(C#N)C1 + O (water) → CC(=O)O (acetic acid) + N#CN1CCC(N)C1,5.5
CC(=O)NC1CCN(C(=O)O)C1 + O (water) → CC(=O)O (acetic acid) + NC1CCN(C(=O)O)C1,5.1
CC(=O)NC1CCN(C(=O)O)C1 + C (methane) → CC (ethane) + O=CNC1CCN(C(=O)O)C1,9.0
CC(=O)NC1CCN(C(C)(C)C)C1 + ClCl (chlorine) → CC(=O)NC1CCN(C(C)(C)C)C1Cl + Cl (hydrogen chloride),-37.9
CC(=O)NC1CCN(C(C)(C)C)C1 + O (water) → CC(=O)O (acetic acid) + CC(C)(C)N1CCC(N)C1,6.5